Heart of single atoms of Al, Cl and H, Al6H7Cl7, calculated

Start (Å):
Cl 0.12 1.63 0.03
H 0.65 2.91 -0.02
Al 2.01 3.67 0.01
Cl 3.56 3.61 -0.08
H 4.63 2.63 0.05
Al 5.11 1.22 0.10
Cl 4.61 -0.37 0.01
H 3.55 -1.41 0.01
Al 2.55 -2.63 -0.09
Cl 1.25 -3.47 0.02
H 0.32 -4.68 0.06
Al -1.38 -3.43 -0.06
Cl -2.44 -2.50 -0.03
H -3.65 -1.57 -0.03
Al -4.62 -0.31 0.11
Cl -5.08 1.13 0.05
H -4.59 2.64 -0.20
Al -3.53 3.56 0.04
Cl -1.99 3.75 -0.00
H -0.68 2.99 0.02

Relaxed: Al3H2Cl3, Al2H3Cl3, H2 and AlCl
Energy released: 6951 kJ/mol, ±2%

Heated to 2200 K, 1.5 ps at each temperature: AlHCl2, AlH2Cl, 2 AlHCl, H2 and 2 AlCl

---

Snake of single atoms of O, O12

Start (Å):
O 0.09 -0.01 0.00
O 0.67 1.15 0.08
O 1.82 1.88 -0.06
O 2.96 1.06 -0.05
O 3.65 -0.18 0.02
O 4.54 -1.30 0.06
O 5.67 -1.77 0.04
O 6.73 -0.76 0.11
O 7.40 0.45 -0.03
O 8.28 1.59 -0.02
O 9.51 1.82 -0.03
O 10.32 0.60 -0.00

Relaxed: O3, 4 O2 and O
Energy released: 331 kcal/mol, ±2%

Relaxed positions (Å):
O (2.22, 0.08, -1.45); O (1.44, 0.90, -1.03); O (4.11, 2.75, -1.46); O (4.94, 3.60, -1.26); O (4.65, 0.27, -0.18); O (3.67, -2.32, 0.36); O (4.38, -3.20, -0.04); O (7.21, -1.84, 0.91); O (6.59, -1.04, 1.57); O (6.44, 2.08, 1.15); O (7.71, 1.96, 1.23); O (8.28, 1.28, 0.32)

---

Spiral of single atoms of B and N, B19N9

Start (Å):
N -1.40 0.04 -0.05
B -1.03 -1.46 0.06
B 0.18 -2.04 0.04
B 1.47 -1.73 0.05
N 2.56 -0.79 0.02
N 2.67 0.56 0.05
B 2.33 2.05 0.07
N 1.45 2.91 -0.02
B 0.13 3.33 0.13
N -1.43 3.32 -0.06
B -2.62 2.65 -0.09
B -3.61 1.62 0.00
B -4.11 0.30 -0.10
B -4.00 -1.11 -0.04
B -3.72 -2.44 0.02
N -2.77 -3.58 -0.06
B -1.44 -4.29 0.08
N -0.10 -4.70 0.01
B 1.18 -4.74 0.04
N 2.57 -4.30 0.07
N 3.70 -3.57 0.03
B 4.67 -2.52 -0.05
B 5.30 -1.22 0.07
B 5.45 0.33 -0.05
B 5.39 1.69 -0.07
B 4.88 2.99 0.00
B 4.07 3.99 -0.03
B 3.07 5.20 -0.01

Relaxed: B19N9
Energy released: 580 kcal/mol, ±2%

---

Tree of single atoms of F and Li, Li8F4

Start (Å):
Li (-0.09, -0.13, -0.01); Li (-0.02, 1.62, -0.01); Li (-0.06, 3.26, 0.07); Li (-0.01, 4.93, -0.03); Li (0.01, 6.58, -0.06); Li (0.00, 8.17, 0.03); F (-3.53, 3.55, -0.03); F (-1.83, 3.01, 0.01); F (1.68, 2.99, -0.02); F (3.53, 3.59, 0.04); Li (-2.33, 6.37, -0.10); Li (2.21, 6.34, 0.04)

Relaxed: Li8F4
Energy released: 569 kcal/mol, ±2%